A relaxed molecule, calculated positions (Å). Atoms in the order of the SMILES, hydrogens last

CS(=O)(=O)[C@H]1CCC=C[C@@H]1Oc1ccccc1

Bonds of each atom but hydrogen, with their lengths:
C1: S2 1.766, H18 1.086, H19 1.084, H20 1.089
S2: C1 1.766, O3 1.436, O4 1.437, C5 1.796
O3: S2 1.436
O4: S2 1.437
C5: S2 1.796, C6 1.529, C10 1.519, H21 1.092
C6: C5 1.529, C7 1.523, H22 1.092, H23 1.088
C7: C6 1.523, C8 1.498, H24 1.094, H25 1.091
C8: C7 1.498, C9 1.334, H26 1.084
C9: C8 1.334, C10 1.504, H27 1.082
C10: C5 1.519, C9 1.504, O11 1.429, H28 1.094
O11: C10 1.429, C12 1.365
C12: O11 1.365, C13 1.396, C17 1.392
C13: C12 1.396, C14 1.385, H29 1.081
C14: C13 1.385, C15 1.393, H30 1.081
C15: C14 1.393, C16 1.386, H31 1.080
C16: C15 1.386, C17 1.394, H32 1.081
C17: C12 1.392, C16 1.394, H33 1.079

Angles: C1–S2–O3 107°, C1–S2–O4 108°, C1–S2–C5 107°, O3–S2–O4 120°, O3–S2–C5 107°, O4–S2–C5 108°, S2–C5–C6 107°, S2–C5–C10 112°, C6–C5–C10 110°, C5–C6–C7 110°, C6–C7–C8 112°, C7–C8–C9 123°, C8–C9–C10 124°, C5–C10–C9 111°, C5–C10–O11 107°, C9–C10–O11 110°, C10–O11–C12 118°, O11–C12–C13 115°, O11–C12–C17 125°, C13–C12–C17 120°, C12–C13–C14 120°, C13–C14–C15 120°, C14–C15–C16 119°, C15–C16–C17 121°, C12–C17–C16 119°

33
CS(=O)(=O)[C@H]1CCC=C[C@@H]1Oc1ccccc1
C 1.950 1.404 1.778
S 2.435 1.322 0.082
O 3.143 2.535 -0.216
O 3.066 0.051 -0.144
C 0.924 1.357 -0.888
C 1.331 1.486 -2.356
C 0.097 1.686 -3.226
C -1.003 0.738 -2.858
C -1.001 0.020 -1.734
C 0.077 0.112 -0.689
O -0.517 0.222 0.606
C -0.998 -0.909 1.200
C -1.575 -0.718 2.457
C -2.084 -1.800 3.156
C -2.027 -3.082 2.614
C -1.453 -3.263 1.365
C -0.936 -2.185 0.648
H 1.294 2.257 1.922
H 1.463 0.480 2.067
H 2.882 1.547 2.322
H 0.367 2.239 -0.564
H 1.851 0.572 -2.652
H 2.028 2.314 -2.471
H -0.269 2.713 -3.132
H 0.363 1.555 -4.276
H -1.840 0.646 -3.540
H -1.823 -0.647 -1.511
H 0.737 -0.760 -0.713
H -1.616 0.283 2.863
H -2.530 -1.642 4.128
H -2.428 -3.925 3.158
H -1.403 -4.251 0.929
H -0.502 -2.357 -0.325